# Conformers, calculated (gas phase, atoms numbered as in the SMILES, hydrogens last, from a machine-learned potential, ±0.4 kJ/mol)

## C=CO[C@H](/C=C/N)NC(C)=O

conformer: shape | relative energy (kJ/mol)
- 1: C1-C2-O3-C4 1°; C2-O3-C4-C5 -164°; O3-C4-C5-C6 -1°; C5-C6-N7-H18 -151°; O3-C4-N8-C9 -122° | 0.00
- 2: C1-C2-O3-C4 -170°; C2-O3-C4-C5 -169°; O3-C4-C5-C6 -3°; C5-C6-N7-H18 -19°; O3-C4-N8-C9 -99° | 0.42
- 3: C1-C2-O3-C4 1°; C2-O3-C4-C5 -162°; O3-C4-C5-C6 -136°; C5-C6-N7-H18 150°; O3-C4-N8-C9 -120° | 0.74
- 4: C1-C2-O3-C4 -165°; C2-O3-C4-C5 -168°; O3-C4-C5-C6 -143°; C5-C6-N7-H18 18°; O3-C4-N8-C9 -99° | 3.12
- 5: C1-C2-O3-C4 11°; C2-O3-C4-C5 -84°; O3-C4-C5-C6 -8°; C5-C6-N7-H18 -18°; O3-C4-N8-C9 -71° | 7.13

## C=CO[C@H](/C=C\N)NC(C)=O

- 1: C1-C2-O3-C4 0°; C2-O3-C4-C5 -163°; O3-C4-C5-C6 158°; C5-C6-N7-H18 20°; O3-C4-N8-C9 -133°; hydrogen bond N7-H···O11 2.07 Å | 0.00
- 2: C1-C2-O3-C4 2°; C2-O3-C4-C5 -77°; O3-C4-C5-C6 143°; C5-C6-N7-H18 36°; O3-C4-N8-C9 -152°; hydrogen bond N7-H···O11 2.02 Å | 2.98
- 3: C1-C2-O3-C4 -166°; C2-O3-C4-C5 -167°; O3-C4-C5-C6 154°; C5-C6-N7-H18 24°; O3-C4-N8-C9 -141°; hydrogen bond N7-H···O11 2.01 Å | 5.56
- 4: C1-C2-O3-C4 -169°; C2-O3-C4-C5 -170°; O3-C4-C5-C6 -30°; C5-C6-N7-H18 23°; O3-C4-N8-C9 -99° | 7.61
- 5: C1-C2-O3-C4 178°; C2-O3-C4-C5 -65°; O3-C4-C5-C6 145°; C5-C6-N7-H18 33°; O3-C4-N8-C9 -151°; hydrogen bond N7-H···O11 1.99 Å | 8.40

## Sc1cccc(/C=C/CCc2ccccc2)c1

- 1: H18-S1-C2-C3 177°; C5-C6-C7-C8 -165°; C7-C8-C9-C10 113°; C8-C9-C10-C11 59°; C9-C10-C11-C12 -99° | 0.00
- 2: H18-S1-C2-C3 -179°; C5-C6-C7-C8 25°; C7-C8-C9-C10 -97°; C8-C9-C10-C11 66°; C9-C10-C11-C12 -92° | 0.45
- 3: H18-S1-C2-C3 -6°; C5-C6-C7-C8 -16°; C7-C8-C9-C10 -116°; C8-C9-C10-C11 -59°; C9-C10-C11-C12 -76° | 0.68
- 4: H18-S1-C2-C3 -2°; C5-C6-C7-C8 -158°; C7-C8-C9-C10 113°; C8-C9-C10-C11 -63°; C9-C10-C11-C12 -83° | 1.41

## O=C=C(CC1CCC1)c1ccco1

- 1: C2-C3-C4-C5 -105°; C3-C4-C5-C6 174°; C2-C3-C9-C10 -176° | 0.00
- 2: C2-C3-C4-C5 93°; C3-C4-C5-C6 47°; C2-C3-C9-C10 178° | 2.79
- 3: C2-C3-C4-C5 -91°; C3-C4-C5-C6 -67°; C2-C3-C9-C10 -173° | 4.54
- 4: C2-C3-C4-C5 -82°; C3-C4-C5-C6 -166°; C2-C3-C9-C10 -177° | 7.41

## C#C[C@H]1CCCC[C@H]1C(C)=O

- 1: C7-C8-C9-C10 174°; C2 on C3 axial; C9 on C8 equatorial | 0.00
- 2: C7-C8-C9-C10 20°; C2 on C3 axial; C9 on C8 equatorial | 2.04
- 3: C7-C8-C9-C10 -123°; C2 on C3 equatorial; C9 on C8 axial | 5.95
- 4: C7-C8-C9-C10 106°; C2 on C3 equatorial; C9 on C8 axial | 16.10
- 5: C7-C8-C9-C10 -177° | 25.77

## C#C[C@H]1CCCC[C@@H]1C(C)=O

- 1: C7-C8-C9-C10 120°; C2 on C3 equatorial; C9 on C8 equatorial | 0.00
- 2: C7-C8-C9-C10 -84°; C2 on C3 equatorial; C9 on C8 equatorial | 3.71
- 3: C7-C8-C9-C10 90° | 23.02
- 4: C7-C8-C9-C10 93° | 23.16
- 5: C7-C8-C9-C10 57° | 24.75